**Bond dissociation enthalpies, calculated (gas phase, 298.15 K, some bonds left out, machine-learned potential, ±0.02 eV)**

**C#CCOCF**

{"bond": "C-C", "radicals_formed": "[C]#C + [CH2]OCF", "bond_dissociation_enthalpy_ev": 5.247}
{"bond": "C-O", "radicals_formed": "C#C[CH2] + [O]CF", "bond_dissociation_enthalpy_ev": 3.049}
{"bond": "C-O", "radicals_formed": "C#CC[O] + [CH2]F", "bond_dissociation_enthalpy_ev": 4.121}
{"bond": "C-F", "radicals_formed": "C#CCO[CH2] + fluorine atom, [F]", "bond_dissociation_enthalpy_ev": 5.051}
{"bond": "C-H", "radicals_formed": "[C]#CCOCF + hydrogen atom, [H]", "bond_dissociation_enthalpy_ev": 5.783}
{"bond": "C-H", "radicals_formed": "C#C[CH]OCF + hydrogen atom, [H]", "bond_dissociation_enthalpy_ev": 3.768}
{"bond": "C-H", "radicals_formed": "C#CCO[CH]F + hydrogen atom, [H]", "bond_dissociation_enthalpy_ev": 4.348}

**O=C(O)CCO[N+](=O)[O-]**

{"bond": "C-O", "radicals_formed": "O=[C]CCO[N+](=O)[O-] + hydroxyl radical, [OH]", "bond_dissociation_enthalpy_ev": 4.773}
{"bond": "C-C", "radicals_formed": "O=[C]O + [CH2]CO[N+](=O)[O-]", "bond_dissociation_enthalpy_ev": 4.014}
{"bond": "C-C", "radicals_formed": "[CH2]C(=O)O + [CH2]O[N+](=O)[O-]", "bond_dissociation_enthalpy_ev": 3.714}
{"bond": "C-O", "radicals_formed": "[CH2]CC(=O)O + [O][N+](=O)[O-]", "bond_dissociation_enthalpy_ev": 3.557}
{"bond": "O-H", "radicals_formed": "[O]C(=O)CCO[N+](=O)[O-] + hydrogen atom, [H]", "bond_dissociation_enthalpy_ev": 4.818}
{"bond": "C-H", "radicals_formed": "O=C(O)[CH]CO[N+](=O)[O-] + hydrogen atom, [H]", "bond_dissociation_enthalpy_ev": 4.179}
{"bond": "N-O", "radicals_formed": "[O]CCC(=O)O + O=[N+][O-]", "bond_dissociation_enthalpy_ev": 1.776}

**CC(=O)N(C)CP(C)C**

{"bond": "C-C", "radicals_formed": "methyl radical, [CH3] + CN([C]=O)CP(C)C", "bond_dissociation_enthalpy_ev": 3.736}
{"bond": "C-N", "radicals_formed": "acetyl radical, C[C]=O + C[N]CP(C)C", "bond_dissociation_enthalpy_ev": 3.868}
{"bond": "C-N", "radicals_formed": "CC(=O)[N]CP(C)C + methyl radical, [CH3]", "bond_dissociation_enthalpy_ev": 3.651}
{"bond": "C-N", "radicals_formed": "C[N]C(C)=O + [CH2]P(C)C", "bond_dissociation_enthalpy_ev": 3.639}
{"bond": "C-P", "radicals_formed": "[CH2]N(C)C(C)=O + C[P]C", "bond_dissociation_enthalpy_ev": 2.783}
{"bond": "C-P", "radicals_formed": "C[P]CN(C)C(C)=O + methyl radical, [CH3]", "bond_dissociation_enthalpy_ev": 3.238}
{"bond": "C-H", "radicals_formed": "[CH2]C(=O)N(C)CP(C)C + hydrogen atom, [H]", "bond_dissociation_enthalpy_ev": 4.287}
{"bond": "C-H", "radicals_formed": "[CH2]N(CP(C)C)C(C)=O + hydrogen atom, [H]", "bond_dissociation_enthalpy_ev": 3.986}
{"bond": "C-H", "radicals_formed": "CC(=O)N(C)[CH]P(C)C + hydrogen atom, [H]", "bond_dissociation_enthalpy_ev": 3.874}
{"bond": "C-H", "radicals_formed": "[CH2]P(C)CN(C)C(C)=O + hydrogen atom, [H]", "bond_dissociation_enthalpy_ev": 4.192}